# Electron affinities of radicals, calculated (isolated molecules, 298.15 K, machine-learned potential, ±2 kJ/mol)

| radical | anion | electron affinity (kJ/mol) |
| --- | --- | --- |
| [N-]=[N+]=C[CH]C(=O)NCC1CC1 | [N-]=[N+]=C[CH-]C(=O)NCC1CC1 | 123 |
| [N-]=[N+]=C[CH]C(=O)NCCc1ccccc1 | [N-]=[N+]=C[CH-]C(=O)NCCc1ccccc1 | 130 |
| [N-]=[N+]=CCC(=O)[N]CC1CC1 | [N-]=[N+]=CCC(=O)[N-]CC1CC1 | 292 |
| [N-]=[N+]=CCC(=O)[N]CCc1ccccc1 | [N-]=[N+]=CCC(=O)[N-]CCc1ccccc1 | 294 |
| [N-]=[N+]=NC(=O)[CH]C(=O)NCBr | [N-]=[N+]=NC(=O)[CH-]C(=O)NCBr | 345 |